A distorted molecule, calculated positions (Å), relaxed positions (Å), forces (eV/Å, ±0.009) and work on the way back, half of force times distance (eV). Atoms in the order of the SMILES, hydrogens last

CC(C)/C=N\CP(C)C

C1: at (2.787, 0.989, -0.130); relaxed (2.775, 0.989, -0.175); force (-0.804, -0.179, -4.051); work (0.096)
C2: at (1.358, 0.503, -0.690); relaxed (1.413, 0.506, -0.678); force (3.617, -1.541, 0.890); work (0.102)
C3: at (1.465, 0.197, -2.150); relaxed (1.460, 0.194, -2.170); force (0.664, -0.647, -1.645); work (0.016)
C4: at (1.041, -0.744, 0.089); relaxed (1.019, -0.735, 0.083); force (-0.866, -0.556, -0.384); work (0.008)
N5: at (0.252, -0.880, 1.082); relaxed (0.259, -0.869, 1.096); force (0.175, 0.261, 0.038); work (0.002)
C6: at (-0.422, 0.286, 1.627); relaxed (-0.413, 0.280, 1.660); force (0.532, 0.075, 0.823); work (0.016)
P7: at (-2.206, 0.407, 1.242); relaxed (-2.221, 0.377, 1.244); force (-0.570, -0.573, -0.349); work (0.013)
C8: at (-2.163, 0.277, -0.606); relaxed (-2.155, 0.240, -0.586); force (-0.035, -2.766, 0.763); work (0.059)
C9: at (-2.714, -1.340, 1.609); relaxed (-2.730, -1.340, 1.647); force (-0.762, 0.598, 1.071); work (0.026)
H10: at (3.094, 1.878, -0.750); relaxed (3.106, 1.860, -0.742); force (-0.101, -0.864, 0.643); work (0.010)
H11: at (2.722, 1.265, 0.849); relaxed (2.731, 1.258, 0.879); force (-0.161, 0.685, 2.718); work (0.038)
H12: at (3.521, 0.187, -0.261); relaxed (3.524, 0.204, -0.293); force (-0.123, 0.203, 0.040); work (0.001)
H13: at (0.688, 1.264, -0.512); relaxed (0.677, 1.293, -0.511); force (-1.617, 1.551, 0.358); work (0.032)
H14: at (0.504, -0.139, -2.566); relaxed (0.487, -0.128, -2.540); force (0.249, 0.108, 0.122); work (0.000)
H15: at (2.224, -0.618, -2.393); relaxed (2.179, -0.603, -2.371); force (-0.896, 0.947, 0.552); work (0.033)
H16: at (1.788, 1.082, -2.733); relaxed (1.768, 1.072, -2.738); force (-0.212, -0.374, 0.358); work (0.003)
H17: at (1.456, -1.697, -0.308); relaxed (1.485, -1.653, -0.282); force (0.033, 0.694, 0.252); work (0.019)
H18: at (-0.363, 0.201, 2.731); relaxed (-0.374, 0.190, 2.747); force (-0.109, 0.023, -0.464); work (-0.003)
H19: at (0.010, 1.273, 1.396); relaxed (0.031, 1.245, 1.399); force (0.084, -0.294, -0.134); work (0.005)
H20: at (-1.545, -0.625, -0.926); relaxed (-1.541, -0.599, -0.915); force (-0.594, 1.206, 0.316); work (0.016)
H21: at (-3.177, 0.095, -0.960); relaxed (-3.171, 0.099, -0.954); force (-0.011, 0.156, 0.016); work (0.000)
H22: at (-1.797, 1.163, -1.009); relaxed (-1.770, 1.164, -1.018); force (0.686, 1.514, -0.904); work (0.014)
H23: at (-2.701, -1.485, 2.714); relaxed (-2.677, -1.490, 2.725); force (0.139, 0.054, -0.719); work (-0.002)
H24: at (-2.066, -2.056, 1.142); relaxed (-2.099, -2.078, 1.155); force (0.249, -0.347, -0.233); work (-0.002)
H25: at (-3.765, -1.489, 1.311); relaxed (-3.766, -1.478, 1.340); force (0.431, 0.068, -0.081); work (-0.001)

Sum of the work: 0.500 eV. Energy above the relaxed shape: 0.500 eV